Enthalpies of homolysis of COP(=O)(OC)OCB(O)O (computed, gas phase, 298.15 K, ±2 kJ/mol)

bond,radicals formed,enthalpy of homolysis (kJ/mol)
C-O,[CH3] (methyl radical) + COP([O])(=O)OCB(O)O,390.9
O-P,C[O] (methoxy radical) + CO[P](=O)OCB(O)O,474.2
O-P,CO[P](=O)OC + [O]CB(O)O,473.6
C-O,COP([O])(=O)OC + [CH2]B(O)O,375.5
C-B,[CH2]OP(=O)(OC)OC + O[B]O,444.6
B-O,COP(=O)(OC)OC[B]O + [OH] (hydroxyl radical),642.5
C-H,[CH2]OP(=O)(OC)OCB(O)O + [H] (hydrogen atom),419.9
C-H,COP(=O)(OC)O[CH]B(O)O + [H] (hydrogen atom),388.8
O-H,COP(=O)(OC)OCB([O])O + [H] (hydrogen atom),507.1